Calculated isomers (gas phase, 298.15 K, machine-learned potential, ±0.9 kJ/mol)

**C13H18N4O5S**

isomer: relative enthalpy (kJ/mol)
- NS(=O)(=O)[C@@H]1CC[C@@H]2O[C@](O)(C(=O)Nc3ccncn3)C[C@@H]2C1: 0.3
- NS(=O)(=O)[C@@H]1CC[C@@H]2O[C@@](O)(C(=O)Nc3ccncn3)C[C@H]2C1: 7.5
- NS(=O)(=O)[C@@H]1CC[C@@H]2O[C@](O)(C(=O)Nc3ccncn3)C[C@H]2C1: 4.1
- NS(=O)(=O)[C@@H]1CC[C@H]2O[C@@](O)(C(=O)Nc3ccncn3)C[C@@H]2C1: 0.0

**C6H9BrS2**

- C=C[C@@H](SC)S/C=C\Br: 0.0
- C=C[C@@H](SC)S/C=C/Br: 5.6

**C9H17FSi**

- C[Si](C)(C)/C(=C\CF)C1CC1: 0.7
- C[Si](C)(C)/C(=C/CF)C1CC1: 0.0